Geometry, computed (isolated molecules, Å, at the energy minimum)

28
C13H10FN3O
H -1.857 -2.231 2.132
C 2.286 2.927 -1.653
N -1.090 -2.355 -2.136
C 0.794 3.289 0.285
H -3.893 -3.636 0.329
H 2.587 0.722 -1.853
C 1.485 2.434 -0.579
C 0.045 2.730 1.295
H 0.846 4.360 0.164
H 0.230 -1.216 1.823
C -3.448 -3.261 1.238
C -0.039 1.360 1.483
C -1.537 -2.329 -0.007
C 0.578 -0.997 0.815
C 1.404 1.049 -0.400
C 0.648 0.500 0.635
N -0.111 -1.709 -1.486
H 0.661 -1.299 -1.985
N -1.954 -2.737 -1.246
O 2.064 0.194 -1.236
F -0.624 3.538 2.133
C -2.288 -2.600 1.209
H 3.588 3.562 -3.401
C -0.340 -1.661 -0.155
H -3.962 -3.432 2.172
H -0.638 0.972 2.295
H 1.580 -1.419 0.718
C 2.985 3.243 -2.587
SMILES: C#Cc1cc(F)cc(Cc2[nH]nnc2C=C)c1O